Isomers, computed (gas phase, 298.15 K)

C9H12N2O2 (±2 kJ/mol)

isomer,relative enthalpy (kJ/mol)
CC(C)(CC#N)c1nc(CO)co1,0
O=C(Cc1ncno1)C1CCCC1,63
C#Cn1c(CCO)cnc1OCC,197

C9H19NOSSi (±1 kJ/mol)

isomer,relative enthalpy (kJ/mol)
C[Si](C)(C)[C@H]1CC[C@]2(N)OCS[C@H]12,0
C[Si](C)(C)[C@H]1CC[C@@]2(N)OCS[C@@H]12,4
C[Si](C)(C)[C@H]1CC[C@@]2(N)OCS[C@H]12,42
C[Si](C)(C)[C@H]1CC[C@]2(N)OCS[C@@H]12,54

C10H14O3 (±1 kJ/mol)

isomer,relative enthalpy (kJ/mol)
C=CO[C@H](/C=C\CC(C)=O)[C@@H]1CO1,0
C=CO[C@H](/C=C/CC(C)=O)[C@H]1CO1,0
C=CO[C@H](/C=C/CC(C)=O)[C@@H]1CO1,0
C=CO[C@H](/C=C\CC(C)=O)[C@H]1CO1,3

C10H11FO (±2 kJ/mol)

isomer,relative enthalpy (kJ/mol)
CC(C)c1ccc(C=O)cc1F,0
O=C[C@H](CCF)c1ccccc1,22
Cc1ccc([C@H]2O[C@@H]2CF)cc1,104
FC[C@H]1C[C@@H]1Oc1ccccc1,124